Conformers (computed, isolated molecules, atoms numbered as in the SMILES, hydrogens last, ±0.1 kcal/mol)

**CO[C@H](Cl)O[C@]12CCC[C@H]1N2**

conformer: shape | ΔE (kcal/mol)
- 1: C1-O2-C3-Cl4 69°; O2-C3-O5-C6 -169°; C3-O5-C6-C7 -104° | 0.00
- 2: C1-O2-C3-Cl4 -68°; O2-C3-O5-C6 -167°; C3-O5-C6-C7 -100° | 1.13
- 3: C1-O2-C3-Cl4 69°; O2-C3-O5-C6 -149°; C3-O5-C6-C7 -73° | 2.43
- 4: C1-O2-C3-Cl4 -170°; O2-C3-O5-C6 -160°; C3-O5-C6-C7 -90° | 2.51
- 5: C1-O2-C3-Cl4 -176°; O2-C3-O5-C6 63°; C3-O5-C6-C7 122° | 2.74

**CO[C@H](Cl)O[C@@]12CCC[C@@H]1N2**

- 1: C1-O2-C3-Cl4 71°; O2-C3-O5-C6 -154°; C3-O5-C6-C7 -175° | 0.00
- 2: C1-O2-C3-Cl4 61°; O2-C3-O5-C6 -73°; C3-O5-C6-C7 91° | 0.82
- 3: C1-O2-C3-Cl4 -72°; O2-C3-O5-C6 -68°; C3-O5-C6-C7 95° | 1.60
- 4: C1-O2-C3-Cl4 69°; O2-C3-O5-C6 -179°; C3-O5-C6-C7 49° | 2.04
- 5: C1-O2-C3-Cl4 65°; O2-C3-O5-C6 -89°; C3-O5-C6-C7 67° | 2.26

**CO[C@H](Cl)[P@](C)[C@]1(C)CN[C@H]([Si](C)(C)C)C[C@@H]1C**

- 1: C1-O2-C3-Cl4 -70°; O2-C3-P5-C6 50°; C3-P5-C7-C8 82°; N10-C11-Si12-C13 52°; P5 on C7 axial; C8 on C7 equatorial; Si12 on C11 equatorial; C18 on C17 equatorial | 0.00
- 2: C1-O2-C3-Cl4 63°; O2-C3-P5-C6 -44°; C3-P5-C7-C8 69°; N10-C11-Si12-C13 65°; P5 on C7 axial; C8 on C7 equatorial; Si12 on C11 equatorial; C18 on C17 equatorial | 4.02
- 3: C1-O2-C3-Cl4 -69°; O2-C3-P5-C6 -47°; C3-P5-C7-C8 68°; N10-C11-Si12-C13 55°; P5 on C7 axial; C8 on C7 equatorial; Si12 on C11 equatorial; C18 on C17 equatorial | 4.41
- 4: C1-O2-C3-Cl4 -161°; O2-C3-P5-C6 -180°; C3-P5-C7-C8 78°; N10-C11-Si12-C13 -59°; P5 on C7 axial; C8 on C7 equatorial; Si12 on C11 equatorial; C18 on C17 equatorial | 5.35
- 5: C1-O2-C3-Cl4 -67°; O2-C3-P5-C6 45°; C3-P5-C7-C8 -172°; N10-C11-Si12-C13 -6°; P5 on C7 axial; C8 on C7 equatorial; Si12 on C11 equatorial; C18 on C17 equatorial; hydrogen bond N10-H···O2 2.17 Å | 5.84